Binding of pairs of molecules, computed (isolated molecules, best geometry found, against the relaxed molecules far apart, machine-learned potential, ±0.1 kcal/mol):

pair: binding energy (kcal/mol) | closest contact
[SiH3]CC=S with hydrogen bromide, Br: 5.5 | S···H 2.28 Å
CC(C#N)C#N with ethylene, C=C: 3.2 | H···C 2.86 Å

12
[SiH3]CC=S and Br, binding energy 5.5 kcal/mol
Si 1.6118 -1.0326 0.0083
C 0.9008 0.7220 -0.0842
C -0.5713 0.6445 -0.1419
S -1.4693 0.6854 -1.4918
H 0.9918 -1.7455 1.1398
H 3.0684 -0.9394 0.2118
H 1.3100 -1.7322 -1.2513
H 1.2257 1.2490 0.8151
H 1.3108 1.2043 -0.9707
H -1.0763 0.4969 0.8134
Br -4.0416 0.1122 1.0717
H -3.2607 0.3356 -0.1202

16
CC(C#N)C#N and C=C, binding energy 3.2 kcal/mol
C -0.1966 -1.2319 1.3647
C -0.3829 0.2743 1.5907
C 0.8820 0.9979 1.4025
N 1.8980 1.5342 1.2817
C -1.4226 0.8188 0.7061
N -2.2672 1.2107 0.0227
H 0.5505 -1.6107 2.0569
H -1.1403 -1.7426 1.5373
H 0.1303 -1.4155 0.3454
H -0.7072 0.4543 2.6169
C 0.8250 0.6332 -1.9787
C 0.0612 -0.4003 -2.3270
H 0.3893 1.5781 -1.6851
H 1.9038 0.5688 -1.9787
H 0.4943 -1.3427 -2.6333
H -1.0174 -0.3265 -2.3222